# Computed geometry (isolated molecules, Å, at the energy minimum)

15
C5H6N2O2
N -1.1548 1.6532 0.7342
C -3.0539 0.5816 -0.4303
C -0.7489 0.2616 0.5808
H -1.2141 1.1237 -1.3887
H 2.6073 -2.4991 0.3656
C -1.6467 0.9091 -0.4214
H 3.1008 -0.7813 0.3849
C 2.3978 -1.5067 -0.0133
O 1.2877 0.8363 -0.5005
O 1.0672 -1.1998 0.4333
H -0.3851 2.2378 0.4170
C 0.6423 0.0171 0.1064
H 2.4376 -1.4899 -1.0988
H -1.1634 -0.4389 1.2887
N -4.1737 0.2954 -0.4579

Structure: COC(=O)[C@H]1N[C@@H]1C#N

23
C7H13NO2
C -1.0157 -0.6665 -0.6582
H -3.0122 -1.3592 -1.1309
C -0.9797 0.4285 -1.7182
H -1.3219 -0.2283 0.2929
C 1.0446 0.5096 1.2258
C 1.6003 2.7191 1.7233
H 1.6641 2.5229 2.7902
H 0.6041 3.0837 1.4868
H 0.7443 -1.7445 -1.3785
H 0.0524 -1.7446 1.4575
H 2.3542 3.4348 1.4178
H 2.4346 -0.7367 0.1169
O 0.1265 0.5687 2.0084
H -0.6538 0.0230 -2.6779
H -2.0255 -2.5529 -0.2821
N 0.7467 -1.9514 0.7413
H -1.7317 -2.2167 -1.9887
H -1.9689 0.8631 -1.8585
C 0.3562 -1.2642 -0.4855
O 1.8819 1.5264 0.9816
C 1.3971 -0.6780 0.4099
H -0.2918 1.2275 -1.4401
C -2.0055 -1.7644 -1.0338

Structure: COC(=O)[C@H]1N[C@H]1C(C)C

18
C5H8N2O3
O 0.1262 -0.0458 2.1780
H 1.6487 0.7178 -1.1465
O 1.9074 -0.4558 0.8657
C -1.3301 -0.3465 -2.1666
H 0.2094 -0.5076 4.1378
C 0.8671 -0.5878 3.2811
N -1.6997 0.8641 -2.6468
H 1.7773 -0.0157 3.4362
H -1.0373 1.6192 -2.6091
H -0.9230 1.0692 0.1898
C -0.0808 -0.3242 -1.3366
N 0.6638 0.9286 -1.2823
O -1.9515 -1.3769 -2.3364
H 1.1225 -1.6252 3.0851
H -2.4885 0.9062 -3.2644
C -0.0532 0.4932 -0.0873
C 0.7794 -0.0544 1.0171
H 0.4622 -1.2584 -1.3148

Structure: COC(=O)[C@H]1N[C@@H]1C(N)=O